Calculated geometry (gas phase, Å, at the energy minimum):

26
C9H7F5N2O3
O 2.559 1.662 -0.790
O 1.093 -0.602 -0.768
H 1.821 -1.352 -3.065
H -0.307 -1.742 -1.779
F -2.555 2.297 3.239
C -0.281 2.160 1.094
C -1.949 0.545 0.553
O 2.450 2.467 1.226
H 1.558 -2.977 0.304
C -2.616 2.540 1.924
H -0.185 -2.685 0.493
H 0.054 3.079 1.552
C 0.660 -1.869 -1.295
F 1.263 -3.270 -3.057
H -2.969 0.189 0.575
N -1.069 -0.231 -0.088
F 2.882 -2.477 -1.822
C 0.189 0.165 -0.169
C 0.614 1.383 0.399
C 0.604 -2.923 -0.215
H 0.392 -3.893 -0.662
F -2.417 3.851 1.759
N 1.989 1.864 0.268
F -3.860 2.262 1.528
C 1.683 -2.177 -2.369
C -1.604 1.736 1.167

Structure: C[C@@H](Oc1ncc(C(F)(F)F)cc1[N+](=O)[O-])C(F)F

47
C16H24N4O3
H 0.017 -0.469 -0.128
C 0.074 -1.371 -3.898
H -0.328 1.610 6.163
C -1.895 -0.795 -3.612
H 1.246 1.055 5.642
H 3.245 -0.182 -4.646
N -1.235 -0.659 -2.450
H -1.461 2.910 0.020
H -2.940 -0.558 -3.716
C 3.053 -0.592 -3.655
N 0.065 -1.033 -2.621
H 1.154 2.262 3.632
H -0.128 3.195 4.400
H -1.081 -1.624 2.024
C 0.171 2.191 4.103
O 1.147 -1.822 -4.545
H -3.196 3.818 1.273
C -1.466 2.931 1.115
C -1.565 0.368 1.189
H -0.886 3.799 1.443
C -0.803 1.508 3.159
H 2.433 0.099 -3.090
H -1.438 -0.223 5.211
C 2.358 -1.933 -3.779
H 0.202 1.642 1.279
O 4.362 -3.183 -4.007
H 2.116 -2.333 -2.794
N -1.100 -1.246 -4.562
C 3.263 -2.943 -4.470
H -1.824 1.649 3.534
C -1.421 -0.649 2.371
H 0.567 -0.087 2.935
N 2.767 -3.524 -5.582
H 3.342 -4.183 -6.070
C -0.453 0.041 3.321
H -2.389 -0.788 2.855
C 0.220 1.208 5.313
C -0.830 1.668 1.650
H 0.142 -0.999 5.167
H 4.000 -0.733 -3.143
O -2.801 3.011 1.605
H 1.860 -3.273 -5.927
C -1.018 -0.144 -0.100
C -0.419 -0.129 4.830
H -2.619 0.613 1.052
H -2.773 0.097 -1.270
C -1.736 -0.203 -1.220

Structure: C[C@@H](Oc1ncn(/C=C/[C@H]2C[C@@H]3CCC[C@H]3[C@@H]2CO)n1)C(N)=O

47
C16H24N4O3
H 0.142 -0.845 -2.278
C 2.614 3.743 4.934
C -2.282 -1.886 -4.247
N 1.400 1.246 1.691
H 1.732 -1.261 3.708
H 0.912 -3.038 -1.745
H 3.658 4.310 1.403
H 4.907 5.498 1.676
C 0.355 -0.910 1.306
H -3.170 -1.431 0.193
C -0.291 -0.545 0.201
H 0.315 -1.911 1.712
C 0.023 -2.933 -2.376
C -3.044 -1.675 -2.003
H -3.032 -2.766 -1.911
H -0.204 0.482 -0.134
H -4.086 -0.861 -4.980
H -4.340 -2.550 -4.605
C -1.124 -1.483 -0.604
H -4.396 -0.180 -2.753
O 2.655 2.906 2.652
H 2.026 2.904 5.301
H -2.063 -2.954 -4.254
H 4.101 2.457 4.059
N 4.316 4.760 2.009
C -2.620 -1.073 -0.677
O -0.899 -3.986 -2.107
H -2.713 0.016 -0.712
C -3.823 -1.649 -4.277
C 3.471 3.298 3.769
H -5.179 -1.742 -2.531
H -1.781 -1.430 -5.101
C -4.249 -1.260 -2.829
N 2.450 0.756 3.647
C 4.395 4.417 3.312
N 1.156 -0.039 2.066
C 1.785 -0.303 3.220
H 3.257 4.109 5.730
H -1.072 -2.480 -0.161
H 0.342 -2.966 -3.422
H -1.942 -0.191 -3.007
H 1.946 4.544 4.621
C -0.630 -1.596 -2.092
H -0.460 -4.820 -2.280
C 2.177 1.660 2.675
O 5.152 4.939 4.108
C -1.888 -1.283 -2.907

Structure: C[C@@H](Oc1ncn(/C=C/[C@H]2C[C@H]3CCC[C@@H]3[C@@H]2CO)n1)C(N)=O